Bond lengths and angles of NS(=O)(=O)[C@H]1CCC[C@H](Cl)S[C@@]1(C(F)F)[C@](O)(B(O)O)[C@@H]1C[C@H]1F (calculated, isolated molecules, atoms numbered as in the SMILES, hydrogens last):

{"bond": "N1-S2", "length_angstrom": 1.639}
{"bond": "S2=O3", "length_angstrom": 1.436}
{"bond": "S2=O4", "length_angstrom": 1.427}
{"bond": "S2-C5", "length_angstrom": 1.805}
{"bond": "C5-C6", "length_angstrom": 1.542}
{"bond": "C6-C7", "length_angstrom": 1.537}
{"bond": "C7-C8", "length_angstrom": 1.528}
{"bond": "C8-C9", "length_angstrom": 1.513}
{"bond": "C9-Cl10", "length_angstrom": 1.786}
{"bond": "C9-S11", "length_angstrom": 1.811}
{"bond": "S11-C12", "length_angstrom": 1.860}
{"bond": "C12-C13", "length_angstrom": 1.557}
{"bond": "C13-F14", "length_angstrom": 1.354}
{"bond": "C13-F15", "length_angstrom": 1.359}
{"bond": "C12-C16", "length_angstrom": 1.589}
{"bond": "C16-O17", "length_angstrom": 1.430}
{"bond": "C16-B18", "length_angstrom": 1.642}
{"bond": "B18-O19", "length_angstrom": 1.353}
{"bond": "B18-O20", "length_angstrom": 1.347}
{"bond": "C16-C21", "length_angstrom": 1.527}
{"bond": "C21-C22", "length_angstrom": 1.525}
{"bond": "C22-C23", "length_angstrom": 1.484}
{"bond": "C23-F24", "length_angstrom": 1.367}
{"bond": "C12-C5", "length_angstrom": 1.564}
{"bond": "C23-C21", "length_angstrom": 1.488}

{"angle": "N1-S2-O3", "value_degrees": 106.7}
{"angle": "N1-S2-O4", "value_degrees": 107.9}
{"angle": "N1-S2-C5", "value_degrees": 101.9}
{"angle": "O3-S2-O4", "value_degrees": 121.1}
{"angle": "O3-S2-C5", "value_degrees": 109.1}
{"angle": "O4-S2-C5", "value_degrees": 108.4}
{"angle": "S2-C5-C6", "value_degrees": 108.3}
{"angle": "S2-C5-C12", "value_degrees": 114.6}
{"angle": "C6-C5-C12", "value_degrees": 119.6}
{"angle": "C5-C6-C7", "value_degrees": 113.4}
{"angle": "C6-C7-C8", "value_degrees": 114.7}
{"angle": "C7-C8-C9", "value_degrees": 111.6}
{"angle": "C8-C9-Cl10", "value_degrees": 110.1}
{"angle": "C8-C9-S11", "value_degrees": 113.7}